Conformers of CC(C)c1cc(C#N)c([Si](C)(C)C)nc1C(=O)O, computed (gas phase, atoms numbered as in the SMILES, hydrogens last, machine-learned potential, ±0.1 kcal/mol):

| conformer | shape | energy above the lowest (kcal/mol) |
| --- | --- | --- |
| 1 | C1-C2-C4-C5 27°; C6-C9-Si10-C11 62°; N14-C15-C16-O17 177°; C15-C16-O18-H36 1°; hydrogen bond O18-H···N14 1.88 Å | 0.00 |
| 2 | C1-C2-C4-C5 97°; C6-C9-Si10-C11 13°; N14-C15-C16-O17 -177°; C15-C16-O18-H36 -1°; hydrogen bond O18-H···N14 1.88 Å | 1.26 |
| 3 | C1-C2-C4-C5 116°; C6-C9-Si10-C11 -21°; N14-C15-C16-O17 180°; C15-C16-O18-H36 0°; hydrogen bond O18-H···N14 1.85 Å | 3.72 |
| 4 | C1-C2-C4-C5 -84°; C6-C9-Si10-C11 -60°; N14-C15-C16-O17 143°; C15-C16-O18-H36 178° | 4.26 |